## Computed isomers (gas phase, 298.15 K)

### C14H22N2S (±0.012 eV)

isomer: ΔH relative to the lowest isomer listed (eV)
- CS[C@H]1CCNCN[C@@H](Cc2ccccc2)C1: 0.014
- CS[C@H]1CCNCN[C@H](Cc2ccccc2)C1: 0.000

### C4H8ClNO (±0.007 eV)

- NC/C=C\OCCl: 0.019
- NC/C=C/OCCl: 0.000

### C11H16ClN3O6 (±0.013 eV)

- CN(CC(=O)O[C@H]1CCOCO1)c1onnc1C[C@@H](O)Cl: 0.017
- CN(CC(=O)O[C@H]1CCOCO1)c1onnc1C[C@H](O)Cl: 0.000

### C7H14N2S (±0.009 eV)

- C1C[C@H]2CNN[C@H]2CCS1: 0.090
- C1C[C@H]2CNN[C@@H]2CCS1: 0.000

### C9H13F3 (±0.01 eV)

- C=C[C@H]1CCC[C@H](C(F)(F)F)C1: 0.061
- C=C[C@H]1CCC[C@@H](C(F)(F)F)C1: 0.000

### C6H13NO2S (±0.009 eV)

- CO[C@H]1CCS[C@@](N)(O)C1: 0.000
- CO[C@H]1CCS[C@](N)(O)C1: 0.024

### C12H12N2O4S2 (±0.013 eV)

- CS/C(CNC(=O)Sc1c(O)oc2ccccc12)=N\O: 0.125
- CS/C(CNC(=O)Sc1c(O)oc2ccccc12)=N/O: 0.000

### C11H17OP (±0.02 eV)

- CP(C)[C@H]1CC[C@@H](c2ccco2)C1: 2.202
- CC(C)c1ccc(P(C)(C)=O)cc1: 0.008
- CP(C)CCCOc1ccccc1: 1.999
- CP(C)C[C@H](CO)c1ccccc1: 1.755
- CC(C)c1cccc(P(C)(C)=O)c1: 0.000
- COc1ccc([P@H]CC(C)C)cc1: 2.264
- C#C[C@]1(C=O)CCC[C@@H]1[P@](C)CC: 3.712
- CP(C)[C@H](CCO)c1ccccc1: 1.719